**Effects of one substituent (computed, isolated molecules, 298.15 K, machine-learned potential, ±2 kJ/mol)**

Bond dissociation enthalpy:

substituent	molecule	product	bond dissociation enthalpy (kJ/mol)
methyl	CCC(N)C#N	C[CH]C(N)C#N + [H]	420
phenyl	N#CC(N)Cc1ccccc1	N#CC(N)[CH]c1ccccc1 + [H]	385
dimethylamino	CN(C)CC(N)C#N	CN(C)[CH]C(N)C#N + [H]	387
allyl	C=CCCC(N)C#N	C=CC[CH]C(N)C#N + [H]	422
4-chlorophenyl	N#CC(N)Cc1ccc(Cl)cc1	N#CC(N)[CH]c1ccc(Cl)cc1 + [H]	385
trifluoromethoxy	N#CC(N)COC(F)(F)F	N#CC(N)[CH]OC(F)(F)F + [H]	424
cyano	N#CCC(N)C#N	N#C[CH]C(N)C#N + [H]	401
dihydroxyboryl	N#CC(N)CB(O)O	N#CC(N)[CH]B(O)O + [H]	405
vinyl	C=CCC(N)C#N	C=C[CH]C(N)C#N + [H]	371
bromo	N#CC(N)CBr	N#CC(N)[CH]Br + [H]	423
carbamoyl	N#CC(N)CC(N)=O	N#CC(N)[CH]C(N)=O + [H]	410
cyanomethyl	N#CCCC(N)C#N	N#CC[CH]C(N)C#N + [H]	430
isopropenyl	C=C(C)CC(N)C#N	C=C(C)[CH]C(N)C#N + [H]	374
ethynyl	C#CCC(N)C#N	C#C[CH]C(N)C#N + [H]	385
cyclopropyl	N#CC(N)CC1CC1	N#CC(N)[CH]C1CC1 + [H]	413
hydroxymethyl	N#CC(N)CCO	N#CC(N)[CH]CO + [H]	427
trifluoromethyl	N#CC(N)CC(F)(F)F	N#CC(N)[CH]C(F)(F)F + [H]	433
4-fluorophenyl	N#CC(N)Cc1ccc(F)cc1	N#CC(N)[CH]c1ccc(F)cc1 + [H]	387
ethyl	CCCC(N)C#N	CC[CH]C(N)C#N + [H]	422
H	CC(N)C#N	[CH2]C(N)C#N + [H]	433

Deprotonation enthalpy:

substituent	molecule	product	deprotonation enthalpy (kJ/mol)
tert-butyl	CC(C)(C)c1c[nH]c2cc(C(=O)O)ccc12	CC(C)(C)c1c[n-]c2cc(C(=O)O)ccc12	1425
ethyl	CCc1c[nH]c2cc(C(=O)O)ccc12	CCc1c[n-]c2cc(C(=O)O)ccc12	1428
vinyl	C=Cc1c[nH]c2cc(C(=O)O)ccc12	C=Cc1c[n-]c2cc(C(=O)O)ccc12	1404
hydroxy	O=C(O)c1ccc2c(O)c[nH]c2c1	O=C(O)c1ccc2c(O)c[n-]c2c1	1422
ethynyl	C#Cc1c[nH]c2cc(C(=O)O)ccc12	C#Cc1c[n-]c2cc(C(=O)O)ccc12	1393
methylsulfonyl	CS(=O)(=O)c1c[nH]c2cc(C(=O)O)ccc12	CS(=O)(=O)c1c[n-]c2cc(C(=O)O)ccc12	1358
phenyl	O=C(O)c1ccc2c(-c3ccccc3)c[nH]c2c1	O=C(O)c1ccc2c(-c3ccccc3)c[n-]c2c1	1402
methoxy	COc1c[nH]c2cc(C(=O)O)ccc12	COc1c[n-]c2cc(C(=O)O)ccc12	1429
methyl	Cc1c[nH]c2cc(C(=O)O)ccc12	Cc1c[n-]c2cc(C(=O)O)ccc12	1431
nitro	O=C(O)c1ccc2c([N+](=O)[O-])c[nH]c2c1	O=C(O)c1ccc2c([N+](=O)[O-])c[n-]c2c1	1343
methylthio	CSc1c[nH]c2cc(C(=O)O)ccc12	CSc1c[n-]c2cc(C(=O)O)ccc12	1401
trifluoromethyl	O=C(O)c1ccc2c(C(F)(F)F)c[nH]c2c1	O=C(O)c1ccc2c(C(F)(F)F)c[n-]c2c1	1378
acetamido	CC(=O)Nc1c[nH]c2cc(C(=O)O)ccc12	CC(=O)Nc1c[n-]c2cc(C(=O)O)ccc12	1394
acetoxy	CC(=O)Oc1c[nH]c2cc(C(=O)O)ccc12	CC(=O)Oc1c[n-]c2cc(C(=O)O)ccc12	1403
cyclopropyl	O=C(O)c1ccc2c(C3CC3)c[nH]c2c1	O=C(O)c1ccc2c(C3CC3)c[n-]c2c1	1425
H	O=C(O)c1ccc2cc[nH]c2c1	O=C(O)c1ccc2cc[n-]c2c1	1425
mercapto	O=C(O)c1ccc2c(S)c[nH]c2c1	O=C(O)c1ccc2c(S)c[n-]c2c1	1398
isopropyl	CC(C)c1c[nH]c2cc(C(=O)O)ccc12	CC(C)c1c[n-]c2cc(C(=O)O)ccc12	1426
carboxy	O=C(O)c1ccc2c(C(=O)O)c[nH]c2c1	O=C(O)c1ccc2c(C(=O)O)c[n-]c2c1	1377
dimethylamino	CN(C)c1c[nH]c2cc(C(=O)O)ccc12	CN(C)c1c[n-]c2cc(C(=O)O)ccc12	1430